## Conformers of COCS(=O)(=O)C[C@@](CF)(CO[C@@H](C)CN(C)C)c1nnn[nH]1, computed (gas phase, atoms numbered as in the SMILES, hydrogens last, ±0.004 eV)

conformer: shape | relative energy (eV)
1: C1-O2-C3-S4 -173°; O2-C3-S4-O5 -169°; C3-S4-C7-C8 -158°; S4-C7-C8-C9 -178°; C7-C8-C9-F10 63°; hydrogen bond N23-H···N16 1.82 Å | 0.000
2: C1-O2-C3-S4 -171°; O2-C3-S4-O5 -175°; C3-S4-C7-C8 -60°; S4-C7-C8-C9 -157°; C7-C8-C9-F10 -56°; hydrogen bond N23-H···N16 1.88 Å | 0.069
3: C1-O2-C3-S4 -122°; O2-C3-S4-O5 175°; C3-S4-C7-C8 -166°; S4-C7-C8-C9 -60°; C7-C8-C9-F10 74°; hydrogen bond N23-H···N16 1.84 Å | 0.123
4: C1-O2-C3-S4 85°; O2-C3-S4-O5 -65°; C3-S4-C7-C8 79°; S4-C7-C8-C9 -64°; C7-C8-C9-F10 76°; hydrogen bond N23-H···O12 2.05 Å | 0.293
5: C1-O2-C3-S4 -90°; O2-C3-S4-O5 56°; C3-S4-C7-C8 171°; S4-C7-C8-C9 40°; C7-C8-C9-F10 174°; hydrogen bond N23-H···O5 1.92 Å | 0.358